**Reaction enthalpies from bond strengths, calculated (gas phase, 298.15 K, bond dissociation enthalpies in kcal/mol, ±0.5 kcal/mol)**

OCc1cc(Cl)on1 + OO (hydrogen peroxide) -> OCO + Oc1cc(Cl)on1: ΔH -61.3 kcal/mol
  broken: C-C in OCc1cc(Cl)on1 104.7, O-O in OO (hydrogen peroxide) 50.1
  formed: C-O in OCO 98.7, C-O in Oc1cc(Cl)on1 117.4

OCc1cc(O)on1 + Br (hydrogen bromide) -> Oc1cc(Br)no1 + CO (methanol): ΔH 12.6 kcal/mol
  broken: C-C in OCc1cc(O)on1 104.0, Br-H in Br (hydrogen bromide) 87.2
  formed: C-Br in Oc1cc(Br)no1 82.6, C-H in CO (methanol) 96.0

OCc1ccno1 + OO (hydrogen peroxide) -> O (water) + OCc1cc(O)no1: ΔH -68.2 kcal/mol
  broken: H-C in OCc1ccno1 117.0, O-O in OO (hydrogen peroxide) 50.1
  formed: H-O in O (water) 118.6, C-O in OCc1cc(O)no1 116.7

Oc1cc(C(F)(F)F)no1 + O (water) -> OO (hydrogen peroxide) + FC(F)(F)c1ccon1: ΔH 68.4 kcal/mol
  broken: O-C in Oc1cc(C(F)(F)F)no1 119.8, O-H in O (water) 118.6
  formed: O-O in OO (hydrogen peroxide) 50.1, C-H in FC(F)(F)c1ccon1 119.9

Oc1cc(O)on1 + Cl (hydrogen chloride) -> Oc1cc(Cl)no1 + O (water): ΔH 4.2 kcal/mol
  broken: C-O in Oc1cc(O)on1 117.3, Cl-H in Cl (hydrogen chloride) 103.0
  formed: C-Cl in Oc1cc(Cl)no1 97.5, O-H in O (water) 118.6